Computed enthalpies of isomers (gas phase, 298.15 K):

C8H7N3O (±0.5 kcal/mol):

isomer: relative enthalpy (kcal/mol)
Oc1cc(-c2ccncc2)[nH]n1: 28.1
c1ccc(Cc2nnon2)cc1: 72.7
CC(=O)c1nccc2nc[nH]c12: 4.7
c1ccc(On2ccnn2)cc1: 87.1
C#CCc1ccnc(C(N)=O)n1: 44.8
N#Cc1cccc(NC(N)=O)c1: 0.0
C#Cc1ncc(NC(C)=O)cn1: 52.8
[N-]=[N+]=CC(=O)Cc1ccncc1: 54.1

C15H16N6O (±0.9 kcal/mol):

CN(O)[C@H](CCc1nccc2nnccc12)c1ccncn1: 21.1
CC(=O)N[C@H]1Cc2ccncc2[C@H](/N=N/c2ccnnc2)C1: 0.0
NNc1ccccc1CC/C(=N\O)c1ccc2n[nH]nc2c1: 26.8

C9H14O (±0.5 kcal/mol):

C=CC[C@H]1C[C@@H]1/C=C/CO: 36.8
C=C[C@H]1CCC[C@@H](C=O)C1: 0.0

C6H12ClFN2S (±0.2 kcal/mol):

C[C@](N)(Cl)[C@H]1NCC[C@@H](F)S1: 3.3
C[C@](N)(Cl)[C@@H]1NCC[C@H](F)S1: 3.4
C[C@](N)(Cl)[C@H]1NCC[C@H](F)S1: 1.1
C[C@](N)(Cl)[C@@H]1NCC[C@@H](F)S1: 0.0

C13H21N3O2S (±0.3 kcal/mol):

Cc1ccccc1CN[C@H]1CC[C@@H](S(N)(=O)=O)NC1: 0.0
Cc1ccccc1CN[C@H]1CC[C@H](S(N)(=O)=O)NC1: 0.1

C7H10O4S (±0.2 kcal/mol):

C=CC(=O)/C=C\[C@H](O)S(C)(=O)=O: 0.7
C=CC(=O)/C=C/[C@H](O)S(C)(=O)=O: 0.0

C7H11Cl (±0.4 kcal/mol):

C=CCC(Cl)CC=C: 2.2
C#CCCCCCCl: 14.5
C=C[C@H](Cl)CC(=C)C: 0.0
CC#CCCCCCl: 10.2

C11H15NO4S2 (±0.8 kcal/mol):

CS(=O)(=O)c1cccc(S(=O)(=O)NCC2CC2)c1: 28.8
COC(=O)c1cnsc1S(=O)(=O)C1CCCCC1: 0.0
CS(=O)(=O)CNS(=O)(=O)c1cccc(C2CC2)c1: 26.5